Calculated geometry (gas phase, Å, at the energy minimum):

**NN[C@@H](S)Sc1nocc1S(=O)(=O)C[C@H](NC=O)C(N)=O, C8H13N5O5S3**

Rotational constants (GHz): 0.295, 0.227, 0.167

34
C8H13N5O5S3
S -1.91 -0.50 2.13
S 4.09 -0.72 -0.22
O -1.21 -3.63 -0.06
H 1.88 -1.90 -3.12
N 2.22 -1.00 -2.83
H 1.68 0.26 -1.39
C -2.00 -2.81 0.63
C 2.40 -1.40 -0.47
C 0.07 -2.06 0.73
O -3.16 -0.96 2.65
H 4.61 -1.81 0.33
H -2.78 1.57 1.60
H -3.05 0.41 0.31
H -0.63 0.62 -0.40
N -0.87 2.94 -1.66
O -0.87 -0.04 3.01
O -2.91 2.74 -0.71
C -1.27 -1.79 1.16
N 0.11 -3.16 0.01
H 1.78 2.47 1.55
C -1.74 2.44 -0.77
C 1.12 2.19 0.72
H -3.04 -3.05 0.69
N 1.69 -0.74 -1.54
H 0.12 2.72 -1.59
H 2.47 -2.46 -0.69
H -1.19 3.67 -2.27
H 3.24 -1.04 -2.79
C -2.29 0.80 0.98
N -0.15 1.99 1.09
S 1.51 -1.15 1.09
O 1.54 2.09 -0.43
H -0.32 1.89 2.08
C -1.14 1.39 0.20

**NN[C@@H](SC1CCCC1)n1ncnn1, C7H14N6S**

Rotational constants (GHz): 1.401, 0.315, 0.294

28
C7H14N6S
C 0.31 -3.18 1.13
H -1.80 1.67 -1.05
H -1.09 -3.91 -0.37
H -1.19 -1.26 -0.40
H 0.14 1.15 1.05
C 1.83 4.24 -0.30
C -0.13 1.39 0.03
C 0.41 -1.64 1.00
C -0.11 -1.32 -0.40
H 2.68 4.87 -0.11
H 1.25 -3.59 1.48
H 0.51 -4.61 -0.54
N -1.55 1.46 -0.09
C 0.33 -2.54 -1.22
N -2.07 2.42 0.83
H -2.10 3.34 0.40
N 1.67 3.05 0.26
S 0.54 0.19 -1.14
C -0.02 -3.70 -0.29
N 0.81 4.58 -1.11
N -0.02 3.57 -1.08
H -3.02 2.14 1.06
H -0.15 -1.12 1.78
H -0.46 -3.48 1.84
H 1.45 -1.32 1.08
H 1.41 -2.49 -1.38
H -0.16 -2.59 -2.19
N 0.51 2.68 -0.26

**NN[C@@H](SCNc1csc(S)n1)c1ccc([N+](=O)[O-])nc1Cl, C10H11ClN6O2S3**

Rotational constants (GHz): 0.326, 0.168, 0.142

33
C10H11ClN6O2S3
H -3.69 1.12 -2.72
H 0.56 0.47 1.88
N -1.50 2.83 -1.49
N 0.49 1.58 -1.81
C 1.50 0.31 -0.03
O -2.14 3.48 -0.68
N -0.49 -1.86 -0.64
C 0.54 0.80 0.85
H 3.15 -1.54 2.14
Cl 2.62 0.29 -2.50
N 2.66 -0.70 1.86
H -0.34 -2.03 -1.62
C -0.44 1.67 0.41
C -0.41 1.99 -0.94
H 0.22 -2.02 1.29
C 2.52 -0.71 0.41
O -1.68 2.80 -2.69
C 1.43 0.78 -1.35
H 2.77 1.19 2.45
N -2.37 -0.61 -1.28
C -2.31 -1.33 0.94
H -1.22 2.06 1.05
H 4.13 0.68 1.70
H 3.47 -0.51 -0.10
C -3.44 -0.07 -0.80
S -3.73 -0.36 0.88
H 0.16 -3.57 0.44
C 0.35 -2.50 0.32
H -2.02 -1.85 1.83
S 2.10 -2.39 -0.15
N 3.40 0.41 2.36
S -4.56 0.91 -1.72
C -1.71 -1.32 -0.29

**NN[C@@]1(B(O)O)[C@@H](CO)CN[C@@H]1C(=O)O, C6H14BN3O5**

Rotational constants (GHz): 0.782, 0.574, 0.478

29
C6H14BN3O5
O -0.25 -2.45 0.31
H -0.33 -3.33 -0.06
H 3.71 -0.63 -0.61
C 0.48 1.29 1.84
C -1.30 0.62 0.51
B -0.12 -1.50 -0.66
O -2.94 -0.61 -0.64
O -2.91 -0.82 1.59
H -0.37 1.61 -2.97
H 1.28 0.61 -1.58
H -1.44 0.82 -2.07
N -0.97 1.11 1.84
N -0.48 0.77 -2.41
H -0.17 -1.09 -2.53
H -1.23 0.40 2.51
C 2.45 0.35 0.54
O -0.11 -1.88 -1.96
H 2.57 1.35 0.10
O 2.77 -0.66 -0.42
H -1.62 1.46 -0.12
H 0.72 2.25 1.37
H 0.86 1.29 2.86
N 0.39 0.97 -1.25
H 3.12 0.28 1.40
H 0.97 -0.78 1.56
C -2.46 -0.34 0.59
C 1.02 0.15 0.98
H -3.64 -1.26 -0.53
C -0.01 0.02 -0.17

**NN[C@@]1(B(O)O)[C@@H](CO)CN[C@H]1C(=O)O, C6H14BN3O5**

Rotational constants (GHz): 0.826, 0.563, 0.455

29
C6H14BN3O5
O 0.24 0.92 -2.56
N -1.19 -0.58 -0.34
H 2.13 -0.34 0.32
H 0.24 -2.21 1.44
H -1.92 0.13 -0.34
C 0.08 0.14 -0.10
O 2.17 -1.66 -1.73
B 0.50 1.16 -1.26
H -1.14 -2.18 -1.53
O 1.15 2.31 -0.90
H -2.17 -1.03 -2.03
H -1.24 2.18 2.43
C -1.31 1.62 1.50
H -0.78 2.97 0.19
H -0.87 -0.72 2.61
N -1.23 -1.18 -1.67
H 0.81 1.48 1.38
H 0.65 -0.02 3.17
C -0.05 0.81 1.29
O -1.59 2.49 0.40
H 2.19 -2.40 -2.34
H -2.18 0.97 1.58
C 1.19 -0.88 0.28
H 1.41 2.81 -1.69
N 0.85 -1.41 1.59
C 1.36 -2.00 -0.72
O 0.82 -3.08 -0.64
H -0.22 0.06 -2.63
C 0.11 -0.35 2.29

**NNC1(B(O)O)Cc2ccccc2C1, C9H13BN2O2**

Rotational constants (GHz): 1.378, 0.463, 0.437

27
C9H13BN2O2
C -0.01 0.08 -1.19
H 3.40 1.99 2.45
N -2.10 -1.86 -1.96
C 2.72 1.64 1.68
C 1.74 1.90 -0.51
C 0.99 0.75 -0.29
C 1.97 0.49 1.90
H 1.64 2.45 -1.44
H -2.75 1.12 1.74
O -1.95 0.65 1.52
H 2.05 -0.05 2.84
H -2.60 -2.72 -2.15
H 0.77 -2.05 0.64
H 0.52 -0.55 -1.93
H -3.18 -0.56 -1.11
H -1.55 -1.62 -2.78
H 3.19 3.23 0.33
C 2.61 2.34 0.48
B -2.08 -0.03 0.35
H -0.43 -2.61 -1.11
N -1.26 -2.10 -0.82
C 0.20 -1.15 0.90
C 1.10 0.05 0.91
O -3.26 0.02 -0.33
H -0.63 0.78 -1.75
C -0.82 -0.83 -0.22
H -0.28 -1.34 1.86